Computed effects of one substituent (gas phase, 298.15 K, machine-learned potential, ±2 kJ/mol):

**Deprotonation enthalpy**

substituent: molecule; product; deprotonation enthalpy (kJ/mol)
methylsulfonyl: CS(=O)(=O)COC(=O)C(O)Br; CS(=O)(=O)COC(=O)[C-](O)Br; 1463.2
chloro: O=C(OCCl)C(O)Br; O=C(OCCl)[C-](O)Br; 1489.0
dimethylamino: CN(C)COC(=O)C(O)Br; CN(C)COC(=O)[C-](O)Br; 1525.6
cyclopropyl: O=C(OCC1CC1)C(O)Br; O=C(OCC1CC1)[C-](O)Br; 1535.8
methyl: CCOC(=O)C(O)Br; CCOC(=O)[C-](O)Br; 1539.0

**Proton affinity**

substituent: molecule; product; proton affinity (kJ/mol)
mercapto: O=C(OCS)c1cccc(C2CC2)c1; [OH+]=C(OCS)c1cccc(C2CC2)c1; 850.0
methyl: CCOC(=O)c1cccc(C2CC2)c1; CCOC(=[OH+])c1cccc(C2CC2)c1; 868.6
isopropyl: CC(C)COC(=O)c1cccc(C2CC2)c1; CC(C)COC(=[OH+])c1cccc(C2CC2)c1; 872.4
methoxy: COCOC(=O)c1cccc(C2CC2)c1; COCOC(=[OH+])c1cccc(C2CC2)c1; 876.5
cyclopropyl: O=C(OCC1CC1)c1cccc(C2CC2)c1; [OH+]=C(OCC1CC1)c1cccc(C2CC2)c1; 876.7